## Calculated conformers (gas phase, atoms numbered as in the SMILES, hydrogens last, machine-learned potential, ±0.1 kcal/mol)

### C=C[C@@H](CC(C)=O)OC(=O)C[N+](=O)[O-]

conformer: shape | relative energy (kcal/mol)
- 1: C1-C2-C3-C4 117°; C2-C3-C4-C5 174°; C3-C4-C5-C6 89°; C2-C3-O8-C9 148°; C3-O8-C9-O10 -8° | 0.00
- 2: C1-C2-C3-C4 117°; C2-C3-C4-C5 176°; C3-C4-C5-C6 88°; C2-C3-O8-C9 147°; C3-O8-C9-O10 -4° | 0.08
- 3: C1-C2-C3-C4 -117°; C2-C3-C4-C5 -71°; C3-C4-C5-C6 179°; C2-C3-O8-C9 158°; C3-O8-C9-O10 2° | 0.13
- 4: C1-C2-C3-C4 -125°; C2-C3-C4-C5 48°; C3-C4-C5-C6 67°; C2-C3-O8-C9 153°; C3-O8-C9-O10 0° | 0.58
- 5: C1-C2-C3-C4 8°; C2-C3-C4-C5 175°; C3-C4-C5-C6 88°; C2-C3-O8-C9 144°; C3-O8-C9-O10 -9° | 0.60

### O=C(Nc1cncs1)N[C@H]1CC[C@@H](NC(=O)c2nn[nH]n2)CC1

- 1: O1-C2-N3-C4 2°; C2-N3-C4-C5 177°; O1-C2-N9-C10 10°; C2-N9-C10-C11 73°; C12-C13-N14-C15 -163°; N9 on C10 equatorial; N14 on C13 axial | 0.00
- 2: O1-C2-N3-C4 3°; C2-N3-C4-C5 177°; O1-C2-N9-C10 12°; C2-N9-C10-C11 77°; C12-C13-N14-C15 -79°; N9 on C10 equatorial; N14 on C13 axial | 0.33
- 3: O1-C2-N3-C4 -2°; C2-N3-C4-C5 -177°; O1-C2-N9-C10 -8°; C2-N9-C10-C11 166°; C12-C13-N14-C15 62° | 5.68
- 4: O1-C2-N3-C4 -2°; C2-N3-C4-C5 -178°; O1-C2-N9-C10 -10°; C2-N9-C10-C11 164°; C12-C13-N14-C15 -159° | 6.62
- 5: O1-C2-N3-C4 2°; C2-N3-C4-C5 179°; O1-C2-N9-C10 11°; C2-N9-C10-C11 74°; C12-C13-N14-C15 -156° | 6.86

### OCc1nc2ccc(S)cc2[nH]1

- 1: H13-O1-C2-C3 -72°; O1-C2-C3-N4 148°; C7-C8-S9-H18 44° | 0.00
- 2: H13-O1-C2-C3 72°; O1-C2-C3-N4 -148°; C7-C8-S9-H18 50° | 0.02
- 3: H13-O1-C2-C3 180°; O1-C2-C3-N4 180°; C7-C8-S9-H18 39° | 0.10
- 4: H13-O1-C2-C3 -74°; O1-C2-C3-N4 149°; C7-C8-S9-H18 -126° | 0.33
- 5: H13-O1-C2-C3 -179°; O1-C2-C3-N4 -179°; C7-C8-S9-H18 136° | 0.39

### CN(C)CC(=O)N(C)CN

- 1: C1-N2-C4-C5 -62°; N2-C4-C5-O6 119°; C4-C5-N7-C8 -13°; C5-N7-C9-N10 71°; N7-C9-N10-H24 -62° | 0.00
- 2: C1-N2-C4-C5 63°; N2-C4-C5-O6 -112°; C4-C5-N7-C8 -5°; C5-N7-C9-N10 70°; N7-C9-N10-H24 57° | 0.33
- 3: C1-N2-C4-C5 -61°; N2-C4-C5-O6 123°; C4-C5-N7-C8 -19°; C5-N7-C9-N10 76°; N7-C9-N10-H24 -78° | 0.63
- 4: C1-N2-C4-C5 -175°; N2-C4-C5-O6 -110°; C4-C5-N7-C8 179°; C5-N7-C9-N10 95°; N7-C9-N10-H24 60° | 0.98
- 5: C1-N2-C4-C5 59°; N2-C4-C5-O6 -109°; C4-C5-N7-C8 -15°; C5-N7-C9-N10 77°; N7-C9-N10-H24 165° | 1.10

### O=C(O)C[C@H]1CC[C@@H](C(F)(F)F)CC1

- 1: O1-C2-O3-H15 -1°; O1-C2-C4-C5 -17°; C2-C4-C5-C6 169°; C7-C8-C9-F10 -57°; C4 on C5 equatorial; C9 on C8 axial | 0.00
- 2: O1-C2-O3-H15 0°; O1-C2-C4-C5 117°; C2-C4-C5-C6 179°; C7-C8-C9-F10 63°; C4 on C5 equatorial; C9 on C8 axial | 0.73
- 3: O1-C2-O3-H15 -1°; O1-C2-C4-C5 85°; C2-C4-C5-C6 -61°; C7-C8-C9-F10 -176°; C4 on C5 equatorial; C9 on C8 axial | 1.75
- 4: O1-C2-O3-H15 -1°; O1-C2-C4-C5 85°; C2-C4-C5-C6 -64°; C7-C8-C9-F10 -58°; C4 on C5 axial; C9 on C8 equatorial | 3.05
- 5: O1-C2-O3-H15 0°; O1-C2-C4-C5 8°; C2-C4-C5-C6 70°; C7-C8-C9-F10 66° | 3.84